Conformers of C=C[C@H]1CCC[C@@H](C(C)=O)O1, computed (gas phase, atoms numbered as in the SMILES, hydrogens last, ±0.004 eV):

conformer: shape | energy above the lowest (eV)
1: C1-C2-C3-C4 -122°; C6-C7-C8-C9 112°; C2 on C3 equatorial; C8 on C7 equatorial | 0.000
2: C1-C2-C3-C4 111°; C6-C7-C8-C9 111°; C2 on C3 equatorial; C8 on C7 equatorial | 0.014
3: C1-C2-C3-C4 13°; C6-C7-C8-C9 106°; C2 on C3 equatorial; C8 on C7 equatorial | 0.033
4: C1-C2-C3-C4 -121°; C6-C7-C8-C9 -60°; C2 on C3 equatorial; C8 on C7 equatorial | 0.136
5: C1-C2-C3-C4 109°; C6-C7-C8-C9 -85°; C2 on C3 equatorial; C8 on C7 equatorial | 0.164